## Electron affinities of radicals (computed, gas phase, 298.15 K, ±2 kJ/mol)

radical: anion, electron affinity (kJ/mol)
- [C]#Cc1ccc2cccc(C#N)c2c1: [C-]#Cc1ccc2cccc(C#N)c2c1, 343.3